## Calculated bonds broken and formed (isolated molecules, 298.15 K, bond dissociation enthalpies in kJ/mol, ±2 kJ/mol)

C=CC1COC(C(C)(C)C)C1 + CCl -> C=CC1COC(C)C1 + CC(C)(C)Cl; broken C-C in C=CC1COC(C(C)(C)C)C1 347.3, C-Cl in CCl 349.7; formed C-C in C=CC1COC(C)C1 360.2, C-Cl in CC(C)(C)Cl 357.3; ΔH 697.0 - 717.5 = -20.5 kJ/mol